**Calculated conformers of C=CCCCCS (isolated molecules, atoms numbered as in the SMILES, hydrogens last, ±0.4 kJ/mol)**

conformer	shape	relative energy (kJ/mol)
1	C1-C2-C3-C4 -123°; C2-C3-C4-C5 60°; C3-C4-C5-C6 57°; C4-C5-C6-S7 63°; C5-C6-S7-H19 -71°	0.00
2	C1-C2-C3-C4 -119°; C2-C3-C4-C5 66°; C3-C4-C5-C6 179°; C4-C5-C6-S7 -179°; C5-C6-S7-H19 -62°	0.06
3	C1-C2-C3-C4 117°; C2-C3-C4-C5 180°; C3-C4-C5-C6 -180°; C4-C5-C6-S7 -179°; C5-C6-S7-H19 -64°	0.15
4	C1-C2-C3-C4 117°; C2-C3-C4-C5 178°; C3-C4-C5-C6 -178°; C4-C5-C6-S7 -68°; C5-C6-S7-H19 70°	0.62
5	C1-C2-C3-C4 121°; C2-C3-C4-C5 -59°; C3-C4-C5-C6 -61°; C4-C5-C6-S7 -175°; C5-C6-S7-H19 -61°	0.89